## Reaction energies (computed, gas phase, 298.15 K, ±0.6 kcal/mol)

reaction: heat of reaction (kcal/mol)
CN(C)CNCCN + chlorine (ClCl) -> CN(CCl)CNCCN + hydrogen chloride (Cl): -33.4